Geometry (calculated, gas phase, Å, at the energy minimum)

31
C14H15OP
P 2.2096 0.2667 -2.0247
H -1.5314 2.2546 0.4197
H -2.7246 3.6258 2.0802
C -1.5199 0.4817 1.6319
H 3.5295 -1.7682 -2.0290
H -2.8815 0.2728 4.7381
H 1.6042 -1.0653 -3.9584
H -0.7051 -3.4978 -0.6202
C 3.6873 -0.7265 -1.7530
H 3.9555 -0.6692 -0.6998
H 2.5943 0.3515 -4.3789
H 1.0981 -2.5068 -1.9765
C 0.2237 0.2167 -0.1401
C 0.5745 -1.8967 -1.2512
C -1.9157 -0.0643 2.8559
H -1.6697 -1.0922 3.0860
C -0.4379 -2.4592 -0.4852
C -0.7975 -0.3395 0.6363
C 1.7805 -0.0105 -3.7519
C -1.8183 1.8211 1.3681
O 2.3659 1.6895 -1.6640
H 0.8796 0.5566 -3.9782
C 0.9074 -0.5509 -1.0796
H -3.4096 2.6417 4.2469
H 0.5153 1.2513 -0.0114
C -1.1183 -1.6859 0.4493
H -1.9205 -2.1267 1.0254
C -2.4963 2.5933 2.3032
C -2.5926 0.7081 3.7917
C -2.8857 2.0397 3.5182
H 4.4991 -0.3113 -2.3487
SMILES: CP(C)(=O)c1cccc(-c2ccccc2)c1

26
C11H12BrClO
H 2.7063 -1.9129 2.4708
C 1.6903 -1.5301 0.6108
H -1.4644 -1.3930 -2.3473
C 1.2840 0.7768 0.1017
C 2.3014 -1.1657 1.8046
H -2.5636 3.0143 -0.5880
C -2.3886 2.0793 -0.0658
C -1.8863 1.0362 -1.0268
H -3.3010 1.7416 0.4254
C -1.8053 -0.3757 -0.4825
C 1.8910 1.1593 1.2926
H 0.4990 -0.1107 -2.2222
H 1.6186 -2.5766 0.3502
H 1.9842 2.2013 1.5610
H 0.9074 1.5393 -0.5690
Br -1.1943 -3.1215 -0.6163
C -1.0083 -1.3148 -1.3653
O -1.5668 1.3052 -2.1649
C 0.4694 -0.9526 -1.5295
C 1.1666 -0.5678 -0.2534
H -2.8305 -0.7406 -0.3818
H 0.9779 -1.7896 -2.0066
H -1.6394 2.2271 0.7139
Cl 3.1512 0.6412 3.6239
C 2.3916 0.1788 2.1376
H -1.3904 -0.3488 0.5268
SMILES: CC(=O)C[C@H](Br)Cc1ccc(Cl)cc1

24
C6H13NO3S
H 1.0670 -2.8865 2.4448
S -0.9506 1.0247 -0.5724
N 0.2490 -0.0756 -0.4089
C 0.0758 -2.9922 2.0282
C -0.4256 -1.8913 1.1427
H 0.4211 2.4977 0.5913
O -1.3716 0.9354 -1.9428
H -0.6354 -3.4877 2.6697
H 1.5091 -1.0114 0.9469
H 0.3067 0.0560 1.6607
H -0.4629 2.5113 -2.8993
C 0.8205 2.8936 -1.5151
H -0.8994 3.3177 -0.2686
H -0.8113 -3.8606 0.1779
H 0.2249 -0.7171 -1.1903
H 0.8939 -3.2522 -0.0158
O -1.8949 0.8966 0.4922
C 0.4622 -0.7066 0.8982
H -1.4812 -1.6646 1.1831
H 1.4999 2.0527 -1.6826
C -0.0305 -3.2128 0.5438
H 1.4205 3.7590 -1.2401
O 0.1252 3.2447 -2.6871
C -0.1125 2.5691 -0.3566
SMILES: O=S(=O)(CCO)NCC1CC1

22
C8H11ClF2
Cl -1.9925 -0.6230 -1.7597
C 1.1423 0.4263 -0.8218
C 1.0533 1.8725 -0.3538
H 0.5187 0.2913 -1.7047
H -0.5424 3.1970 0.4349
F 2.2311 -2.1857 -0.2980
H 1.8728 2.0950 0.3367
C -0.2542 2.1593 0.3206
H 1.3132 -0.3545 1.1591
H 1.1817 2.5468 -1.2015
C -0.7741 -0.2611 0.7284
H 0.3847 -2.2570 -1.0227
C -1.0684 1.2102 0.7829
H -1.7349 -2.0915 0.0472
H -2.0087 1.4928 1.2429
H -2.8377 -0.7620 0.4112
H -0.8651 -0.6520 1.7484
F 0.5033 -2.7927 0.8928
C 0.6776 -0.5209 0.2838
C 0.9035 -1.9573 -0.1117
H 2.1676 0.1832 -1.0978
C -1.8719 -1.0166 -0.0172
SMILES: FC(F)[C@H]1CCC=C[C@H]1CCl

21
C11H6BrF3
H 3.6965 2.0567 0.4491
C -2.8793 -1.6083 -0.4231
H -1.2625 -1.3524 -2.5418
C -0.8366 -0.8899 -1.6630
C -1.0354 -0.3529 0.6930
F -3.4548 -1.5843 0.7791
C -1.5453 -0.9248 -0.4403
H 2.4650 1.9817 2.6021
C 2.7358 1.5646 0.4937
C 0.2252 0.2929 0.6586
Br -0.0666 0.8757 3.4607
H 2.7308 1.0089 -1.5674
H 0.9344 -0.2331 -2.6458
C 2.2009 0.9838 -0.6252
C 0.9431 0.3385 -0.5673
H -1.5889 -0.3897 1.6183
F -2.7733 -2.8936 -0.7902
C 0.3796 -0.2698 -1.7182
F -3.7307 -1.0344 -1.2854
C 2.0407 1.5254 1.7203
C 0.8214 0.9052 1.7927
SMILES: FC(F)(F)c1ccc2cccc(Br)c2c1